Computed interaction energies (isolated molecules, molecules kept rigid in the shapes that they have in contact, zero with the same shapes far apart, ±0.004 eV)

C[C@@H](CF)N=O and dimethyl ether (COC), N···O:

distance (Å): energy (eV)
2.55: -0.131
2.75: -0.203
2.95: -0.220
3.15: -0.210
3.35: -0.189
3.65: -0.152
3.95: -0.119
4.45: -0.078
4.95: -0.051
5.95: -0.024
6.95: -0.013
8.95: -0.005

dimethylamine (CNC) and aniline (Nc1ccccc1), N···H:

1.70: -0.121
1.90: -0.255
2.10: -0.286
2.30: -0.269
2.50: -0.236
2.80: -0.182
3.10: -0.135
3.60: -0.082
4.10: -0.051
5.10: -0.023
6.10: -0.011
8.10: -0.004

C#CC#CCC and fluoroform (FC(F)F), C···C:

3.05: -0.075
3.25: -0.140
3.45: -0.155
3.65: -0.147
3.85: -0.130
4.15: -0.102
4.45: -0.079
4.95: -0.050
5.45: -0.033
6.45: -0.016
7.45: -0.009
9.45: -0.003

tetramethylammonium (C[N+](C)(C)C) and bromine (BrBr), C···Br:

3.59: -0.155
3.79: -0.209
3.99: -0.221
4.19: -0.211
4.39: -0.192
4.69: -0.159
4.99: -0.129
5.49: -0.090
5.99: -0.064
6.99: -0.035
7.99: -0.017
9.99: -0.007

CC#CCCO and toluene (Cc1ccccc1), O···C:

3.00: -0.147
3.20: -0.209
3.40: -0.223
3.60: -0.215
3.80: -0.195
4.10: -0.161
4.40: -0.129
4.90: -0.088
5.40: -0.059
6.40: -0.028
7.40: -0.014
9.40: -0.004

CO/C=C/Br and acetonitrile (CC#N), Br···C:

3.48: -0.127
3.68: -0.194
3.88: -0.210
4.08: -0.201
4.28: -0.182
4.58: -0.150
4.88: -0.120
5.38: -0.082
5.88: -0.057
6.88: -0.030
7.88: -0.018
9.88: -0.008